## Calculated geometry and vibrations of COC(=O)CC[SiH3], C4H10O2Si (gas phase, Å, at the energy minimum)

Vibrational wavenumbers, cm⁻¹: 33, 61, 114, 145, 150, 176, 227, 314, 420, 512, 581, 623, 683, 772, 781, 913, 950, 954, 966, 970, 1022, 1088, 1167, 1186, 1192, 1220, 1257, 1317, 1395, 1462, 1471, 1481, 1497, 1509, 1799, 2242, 2243, 2257, 3044, 3053, 3066, 3080, 3102, 3148, 3180
Zero-point energy: 352 kJ/mol
Entropy at 298.15 K (vibrations below 60 cm^-1 counted as 60): 402.6 J/(mol K)
Rotational constants (GHz): 7.785, 0.799, 0.741

17
COC(=O)CC[SiH3]
H 1.8581 -0.8312 0.0343
O 0.0470 0.0672 1.9245
H 1.6876 -1.2579 -2.9588
H -2.2288 -0.8380 2.7946
C -0.0635 -0.0164 -0.4881
H 1.8217 0.9079 -0.0215
H 1.6462 1.1346 -3.0366
H 3.6136 -0.0037 -2.2560
C -0.6097 0.0180 0.9170
H -3.6226 -0.0180 2.0368
H -0.4980 0.8290 -1.0256
C -2.5533 0.0177 2.2088
H -0.4635 -0.9105 -0.9704
C 1.4579 0.0132 -0.5296
H -2.2779 0.9299 2.7313
Si 2.1384 -0.0297 -2.2705
O -1.9531 -0.0121 0.9097